Reaction enthalpies from bond strengths (computed, gas phase, 298.15 K, bond dissociation enthalpies in kcal/mol, ±0.5 kcal/mol):

CC(=O)NCCO + water, O → OCCNO + acetaldehyde, CC=O
Broken: N-C in CC(=O)NCCO 96.6, O-H in water, O 118.6
Formed: N-O in OCCNO 63.0, C-H in acetaldehyde, CC=O 89.1
ΔH = 215.2 - 152.1 = 63.1 kcal/mol